**Conformers (calculated, isolated molecules, atoms numbered as in the SMILES, hydrogens last, ±0.1 kcal/mol)**

S[C@H]1CCC=C1c1ccc(Cl)cc1:

| conformer | shape | energy above the lowest (kcal/mol) |
| --- | --- | --- |
| 1 | H14-S1-C2-C3 -77°; C5-C6-C7-C8 169° | 0.00 |
| 2 | H14-S1-C2-C3 -65°; C5-C6-C7-C8 -146° | 0.89 |
| 3 | H14-S1-C2-C3 59°; C5-C6-C7-C8 -147° | 1.40 |

S[C@H]1CCC=C1c1ccccc1:

| conformer | shape | energy above the lowest (kcal/mol) |
| --- | --- | --- |
| 1 | H13-S1-C2-C3 -161°; C5-C6-C7-C8 7° | 0.00 |
| 2 | H13-S1-C2-C3 -178°; C5-C6-C7-C8 37° | 0.93 |
| 3 | H13-S1-C2-C3 58°; C5-C6-C7-C8 -146° | 1.54 |